Calculated bond strengths of CC(C)c1ccc(F)cc1 (isolated molecules, 298.15 K, ±0.02 eV):

bond: radicals formed; bond dissociation enthalpy (eV)
C-F: CC(C)c1cc[c]cc1 + [F]; 5.492
C-H: CC(C)c1c[c]c(F)cc1 + [H]; 4.980
C-H: CC(C)c1[c]cc(F)cc1 + [H]; 4.868
C-H: [CH2]C(C)c1ccc(F)cc1 + [H]; 4.403
C-C: C[CH]C + Fc1cc[c]cc1; 4.398
C-H: C[C](C)c1ccc(F)cc1 + [H]; 3.770
C-C: [CH3] + C[CH]c1ccc(F)cc1; 3.325